Calculated bond lengths and angles (isolated molecules, atoms numbered as in the SMILES, hydrogens last):

C=C[C@@H]1C[C@@H](F)C(=O)O1

{"bond": "C1=C2", "length_angstrom": 1.331}
{"bond": "C2-C3", "length_angstrom": 1.487}
{"bond": "C3-C4", "length_angstrom": 1.531}
{"bond": "C4-C5", "length_angstrom": 1.505}
{"bond": "C5-F6", "length_angstrom": 1.388}
{"bond": "C5-C7", "length_angstrom": 1.530}
{"bond": "C7=O8", "length_angstrom": 1.193}
{"bond": "C7-O9", "length_angstrom": 1.353}
{"bond": "O9-C3", "length_angstrom": 1.450}

{"angle": "C1-C2-C3", "value_degrees": 123.0}
{"angle": "C2-C3-C4", "value_degrees": 114.5}
{"angle": "C2-C3-O9", "value_degrees": 109.0}
{"angle": "C4-C3-O9", "value_degrees": 104.0}
{"angle": "C3-C4-C5", "value_degrees": 102.2}
{"angle": "C4-C5-F6", "value_degrees": 109.9}
{"angle": "C4-C5-C7", "value_degrees": 102.5}
{"angle": "F6-C5-C7", "value_degrees": 107.2}
{"angle": "C5-C7-O8", "value_degrees": 127.7}
{"angle": "C5-C7-O9", "value_degrees": 108.7}
{"angle": "O8-C7-O9", "value_degrees": 123.6}
{"angle": "C7-O9-C3", "value_degrees": 110.9}

CC(=O)OC[C@@H](CN)c1ccc(F)cc1

{"bond": "C1-C2", "length_angstrom": 1.500}
{"bond": "C2=O3", "length_angstrom": 1.207}
{"bond": "C2-O4", "length_angstrom": 1.342}
{"bond": "O4-C5", "length_angstrom": 1.441}
{"bond": "C5-C6", "length_angstrom": 1.524}
{"bond": "C6-C7", "length_angstrom": 1.530}
{"bond": "C7-N8", "length_angstrom": 1.458}
{"bond": "C6-C9", "length_angstrom": 1.510}
{"bond": "C9:C10", "length_angstrom": 1.397}
{"bond": "C10:C11", "length_angstrom": 1.390}
{"bond": "C11:C12", "length_angstrom": 1.383}
{"bond": "C12-F13", "length_angstrom": 1.344}
{"bond": "C12:C14", "length_angstrom": 1.381}
{"bond": "C14:C15", "length_angstrom": 1.391}
{"bond": "C15:C9", "length_angstrom": 1.395}

{"angle": "C1-C2-O3", "value_degrees": 124.8}
{"angle": "C1-C2-O4", "value_degrees": 110.8}
{"angle": "O3-C2-O4", "value_degrees": 124.4}
{"angle": "C2-O4-C5", "value_degrees": 117.5}
{"angle": "O4-C5-C6", "value_degrees": 111.8}
{"angle": "C5-C6-C7", "value_degrees": 112.4}
{"angle": "C5-C6-C9", "value_degrees": 112.5}
{"angle": "C7-C6-C9", "value_degrees": 112.4}
{"angle": "C6-C7-N8", "value_degrees": 110.6}
{"angle": "C6-C9-C10", "value_degrees": 122.1}
{"angle": "C6-C9-C15", "value_degrees": 119.8}
{"angle": "C10-C9-C15", "value_degrees": 118.1}
{"angle": "C9-C10-C11", "value_degrees": 121.2}
{"angle": "C10-C11-C12", "value_degrees": 118.7}

O=P(O)(O)OCS

{"bond": "O1=P2", "length_angstrom": 1.452}
{"bond": "P2-O3", "length_angstrom": 1.582}
{"bond": "P2-O4", "length_angstrom": 1.565}
{"bond": "P2-O5", "length_angstrom": 1.592}
{"bond": "O5-C6", "length_angstrom": 1.425}
{"bond": "C6-S7", "length_angstrom": 1.810}

{"angle": "O1-P2-O3", "value_degrees": 117.4}
{"angle": "O1-P2-O4", "value_degrees": 115.0}
{"angle": "O1-P2-O5", "value_degrees": 113.1}
{"angle": "O3-P2-O4", "value_degrees": 101.3}
{"angle": "O3-P2-O5", "value_degrees": 104.4}
{"angle": "O4-P2-O5", "value_degrees": 104.0}
{"angle": "P2-O5-C6", "value_degrees": 117.3}
{"angle": "O5-C6-S7", "value_degrees": 114.3}

C=CN[C@@H](C(=O)O)c1ccc([N+](=O)[O-])cc1

{"bond": "C1=C2", "length_angstrom": 1.339}
{"bond": "C2-N3", "length_angstrom": 1.384}
{"bond": "N3-C4", "length_angstrom": 1.433}
{"bond": "C4-C5", "length_angstrom": 1.520}
{"bond": "C5=O6", "length_angstrom": 1.202}
{"bond": "C5-O7", "length_angstrom": 1.339}
{"bond": "C4-C8", "length_angstrom": 1.521}
{"bond": "C8:C9", "length_angstrom": 1.391}
{"bond": "C9:C10", "length_angstrom": 1.389}
{"bond": "C10:C11", "length_angstrom": 1.385}
{"bond": "C11-N12", "length_angstrom": 1.468}
{"bond": "N12=O13", "length_angstrom": 1.222}
{"bond": "N12-O14", "length_angstrom": 1.222}
{"bond": "C11:C15", "length_angstrom": 1.386}
{"bond": "C15:C16", "length_angstrom": 1.387}
{"bond": "C16:C8", "length_angstrom": 1.393}

{"angle": "C1-C2-N3", "value_degrees": 126.3}
{"angle": "C2-N3-C4", "value_degrees": 119.3}
{"angle": "N3-C4-C5", "value_degrees": 107.8}
{"angle": "N3-C4-C8", "value_degrees": 113.2}
{"angle": "C5-C4-C8", "value_degrees": 110.7}
{"angle": "C4-C5-O6", "value_degrees": 124.6}
{"angle": "C4-C5-O7", "value_degrees": 111.8}
{"angle": "O6-C5-O7", "value_degrees": 123.7}
{"angle": "C4-C8-C9", "value_degrees": 120.1}
{"angle": "C4-C8-C16", "value_degrees": 120.0}
{"angle": "C9-C8-C16", "value_degrees": 119.9}
{"angle": "C8-C9-C10", "value_degrees": 120.3}
{"angle": "C9-C10-C11", "value_degrees": 118.5}
{"angle": "C10-C11-N12", "value_degrees": 118.9}

CCCOC(=O)OCc1ccncc1

{"bond": "C1-C2", "length_angstrom": 1.522}
{"bond": "C2-C3", "length_angstrom": 1.513}
{"bond": "C3-O4", "length_angstrom": 1.443}
{"bond": "O4-C5", "length_angstrom": 1.327}
{"bond": "C5=O6", "length_angstrom": 1.204}
{"bond": "C5-O7", "length_angstrom": 1.337}
{"bond": "O7-C8", "length_angstrom": 1.439}
{"bond": "C8-C9", "length_angstrom": 1.501}
{"bond": "C9:C10", "length_angstrom": 1.392}
{"bond": "C10:C11", "length_angstrom": 1.388}
{"bond": "C11:N12", "length_angstrom": 1.336}
{"bond": "N12:C13", "length_angstrom": 1.335}
{"bond": "C13:C14", "length_angstrom": 1.391}
{"bond": "C14:C9", "length_angstrom": 1.389}

{"angle": "C1-C2-C3", "value_degrees": 112.8}
{"angle": "C2-C3-O4", "value_degrees": 111.4}
{"angle": "C3-O4-C5", "value_degrees": 114.9}
{"angle": "O4-C5-O6", "value_degrees": 126.6}
{"angle": "O4-C5-O7", "value_degrees": 107.8}
{"angle": "O6-C5-O7", "value_degrees": 125.6}
{"angle": "C5-O7-C8", "value_degrees": 114.4}
{"angle": "O7-C8-C9", "value_degrees": 110.9}
{"angle": "C8-C9-C10", "value_degrees": 120.5}
{"angle": "C8-C9-C14", "value_degrees": 121.6}
{"angle": "C10-C9-C14", "value_degrees": 117.9}
{"angle": "C9-C10-C11", "value_degrees": 119.0}
{"angle": "C10-C11-N12", "value_degrees": 123.7}
{"angle": "C11-N12-C13", "value_degrees": 116.9}

c1ccc(Nc2ncon2)c(CN[C@@H]2CCNCCS2)c1

{"bond": "C1:C2", "length_angstrom": 1.387}
{"bond": "C2:C3", "length_angstrom": 1.392}
{"bond": "C3:C4", "length_angstrom": 1.395}
{"bond": "C4-N5", "length_angstrom": 1.398}
{"bond": "N5-C6", "length_angstrom": 1.356}
{"bond": "C6:N7", "length_angstrom": 1.385}
{"bond": "N7:C8", "length_angstrom": 1.288}
{"bond": "C8:O9", "length_angstrom": 1.325}
{"bond": "O9:N10", "length_angstrom": 1.417}
{"bond": "C4:C11", "length_angstrom": 1.409}
{"bond": "C11-C12", "length_angstrom": 1.507}
{"bond": "C12-N13", "length_angstrom": 1.466}
{"bond": "N13-C14", "length_angstrom": 1.451}
{"bond": "C14-C15", "length_angstrom": 1.526}
{"bond": "C15-C16", "length_angstrom": 1.527}
{"bond": "C16-N17", "length_angstrom": 1.463}
{"bond": "N17-C18", "length_angstrom": 1.454}
{"bond": "C18-C19", "length_angstrom": 1.521}
{"bond": "C19-S20", "length_angstrom": 1.810}
{"bond": "C11:C21", "length_angstrom": 1.389}
{"bond": "C21:C1", "length_angstrom": 1.392}
{"bond": "N10:C6", "length_angstrom": 1.314}
{"bond": "S20-C14", "length_angstrom": 1.835}

{"angle": "C2-C1-C21", "value_degrees": 119.1}
{"angle": "C1-C2-C3", "value_degrees": 120.8}
{"angle": "C2-C3-C4", "value_degrees": 119.8}
{"angle": "C3-C4-N5", "value_degrees": 123.1}
{"angle": "C3-C4-C11", "value_degrees": 120.0}
{"angle": "N5-C4-C11", "value_degrees": 116.9}
{"angle": "C4-N5-C6", "value_degrees": 128.3}
{"angle": "N5-C6-N7", "value_degrees": 118.4}
{"angle": "N5-C6-N10", "value_degrees": 126.9}
{"angle": "N7-C6-N10", "value_degrees": 114.7}
{"angle": "C6-N7-C8", "value_degrees": 101.4}
{"angle": "N7-C8-O9", "value_degrees": 115.3}
{"angle": "C8-O9-N10", "value_degrees": 106.0}
{"angle": "O9-N10-C6", "value_degrees": 102.7}